Conformers of CC(C)(c1cc(C#CCc2cccnn2)[nH]n1)C1(F)CC1 (calculated, isolated molecules, atoms numbered as in the SMILES, hydrogens last, ±0.1 kcal/mol)

conformer  shape                                                     ΔE (kcal/mol)
1          C1-C2-C4-C5 23°; C8-C9-C10-C11 12°; C1-C2-C18-F19 56°     0.00
2          C1-C2-C4-C5 -145°; C8-C9-C10-C11 13°; C1-C2-C18-F19 64°   0.01
3          C1-C2-C4-C5 -21°; C8-C9-C10-C11 1°; C1-C2-C18-F19 -56°    0.05
4          C1-C2-C4-C5 -147°; C8-C9-C10-C11 16°; C1-C2-C18-F19 63°   0.07
5          C1-C2-C4-C5 -176°; C8-C9-C10-C11 33°; C1-C2-C18-F19 172°  1.06